A distorted molecule: calculated positions (Å), relaxed positions (Å), forces (meV/Å, ±9) and work on the way back, half of force times distance (meV); atoms in the order of the SMILES, hydrogens last

# C=C[C@@H](OC(=O)CCN)N(C)C

atom x y z x0 y0 z0 Fx Fy Fz work
C1 0.459 3.385 0.825 0.215 3.281 0.608 6155 -33413 -12066 2296
C2 -0.292 2.392 1.328 -0.382 2.392 1.394 434 2180 1211 20
C3 -0.590 1.012 1.021 -0.571 0.940 1.083 6794 298 -857 27
O4 0.358 0.747 -0.173 0.169 0.637 -0.142 -5421 -1562 -315 593
C5 -0.549 0.000 -1.091 -0.474 -0.055 -1.097 14862 1862 -2453 513
O6 -1.575 -0.398 -1.023 -1.624 -0.414 -1.025 -9086 -2262 1464 239
C7 0.580 -0.360 -2.304 0.432 -0.316 -2.273 -11829 4784 -3027 934
C8 -0.275 -1.274 -3.403 -0.156 -1.331 -3.247 6192 -1196 5516 833
N9 -0.255 -2.609 -2.794 -0.377 -2.664 -2.706 -10401 1849 -136 578
N10 -0.323 0.174 2.068 -0.166 0.102 2.165 5967 -3329 4450 804
C11 -0.574 -1.333 1.970 -0.541 -1.288 1.967 2840 690 -846 64
C12 1.328 0.227 2.499 1.240 0.222 2.518 -3696 1341 3476 192
H13 0.285 4.106 0.959 0.278 4.320 0.900 -6383 31383 6664 3184
H14 0.755 3.096 -0.455 0.652 2.994 -0.337 -245 1149 4121 197
H15 -0.725 2.658 2.244 -0.811 2.692 2.343 -954 400 1444 119
H16 -1.535 0.781 0.933 -1.619 0.734 0.874 -5273 -345 -2327 298
H17 1.450 -0.507 -1.947 1.400 -0.647 -1.892 5956 -2164 2229 64
H18 0.568 0.720 -2.668 0.604 0.644 -2.766 520 -1077 -124 56
H19 0.435 -1.306 -4.128 0.509 -1.414 -4.106 1679 -235 -2817 44
H20 -1.155 -0.956 -3.808 -1.111 -0.960 -3.615 -2513 890 -111 -68
H21 -1.043 -2.542 -1.909 -1.037 -2.614 -1.942 2361 -363 -3344 75
H22 0.396 -3.008 -2.300 0.483 -3.052 -2.342 5672 -1566 2489 229
H23 0.069 -1.819 1.134 0.044 -1.771 1.173 -969 786 1260 56
H24 -1.554 -1.350 1.698 -1.595 -1.352 1.706 -2888 -779 -867 57
H25 -0.429 -1.969 2.901 -0.373 -1.836 2.893 25 1585 -860 110
H26 1.952 0.052 1.696 1.901 -0.180 1.740 1038 -2055 -1695 175
H27 1.451 -0.374 3.596 1.415 -0.332 3.439 -189 1698 -3543 317
H28 1.587 1.311 2.554 1.496 1.264 2.685 -647 -551 1059 112

Sum of the work: 12118 meV. Energy above the relaxed shape: 11850 meV